Conformers (computed, gas phase, atoms numbered as in the SMILES, hydrogens last, ±0.1 kcal/mol)

C[Si](C)(C)/C(O)=C/C(=O)CC(N)=O:

{"conformer": "1", "shape": "C1-Si2-C5-O6 59°; Si2-C5-O6-H23 -180°; C5-C7-C8-O9 0°; C7-C8-C10-C11 124°; C8-C10-C11-N12 49°; hydrogen bond O6-H···O9 1.68 Å; hydrogen bond N12-H···O9 2.06 Å", "delta_e_kcal_per_mol": 0.00}
{"conformer": "2", "shape": "C1-Si2-C5-O6 -59°; Si2-C5-O6-H23 -180°; C5-C7-C8-O9 1°; C7-C8-C10-C11 -128°; C8-C10-C11-N12 -48°; hydrogen bond O6-H···O9 1.68 Å; hydrogen bond N12-H···O9 2.04 Å", "delta_e_kcal_per_mol": 0.02}

C[Si](C)(C)/C(O)=C\C(=O)CC(N)=O:

{"conformer": "1", "shape": "C1-Si2-C5-O6 0°; Si2-C5-O6-H23 1°; C5-C7-C8-O9 0°; C7-C8-C10-C11 132°; C8-C10-C11-N12 44°; hydrogen bond N12-H···O9 2.01 Å", "delta_e_kcal_per_mol": 0.00}
{"conformer": "2", "shape": "C1-Si2-C5-O6 0°; Si2-C5-O6-H23 0°; C5-C7-C8-O9 0°; C7-C8-C10-C11 138°; C8-C10-C11-N12 44°; hydrogen bond N12-H···O9 2.00 Å", "delta_e_kcal_per_mol": 0.00}
{"conformer": "3", "shape": "C1-Si2-C5-O6 -116°; Si2-C5-O6-H23 180°; C5-C7-C8-O9 0°; C7-C8-C10-C11 128°; C8-C10-C11-N12 47°; hydrogen bond N12-H···O9 2.03 Å", "delta_e_kcal_per_mol": 0.65}

C#CC/N=C/CC(=O)O:

{"conformer": "1", "shape": "C2-C3-N4-C5 117°; N4-C5-C6-C7 -6°; C5-C6-C7-O8 -173°; C6-C7-O9-H16 -3°; hydrogen bond O9-H···N4 1.75 Å", "delta_e_kcal_per_mol": 0.00}
{"conformer": "2", "shape": "C2-C3-N4-C5 -117°; N4-C5-C6-C7 129°; C5-C6-C7-O8 8°; C6-C7-O9-H16 -179°", "delta_e_kcal_per_mol": 0.62}
{"conformer": "3", "shape": "C2-C3-N4-C5 121°; N4-C5-C6-C7 132°; C5-C6-C7-O8 6°; C6-C7-O9-H16 -180°", "delta_e_kcal_per_mol": 0.86}
{"conformer": "4", "shape": "C2-C3-N4-C5 118°; N4-C5-C6-C7 -122°; C5-C6-C7-O8 137°; C6-C7-O9-H16 -179°", "delta_e_kcal_per_mol": 1.55}

CN(C)[C@@H]1CCCC[C@@H]1CO:

{"conformer": "1", "shape": "C1-N2-C4-C5 -164°; C8-C9-C10-O11 168°; C9-C10-O11-H30 49°; N2 on C4 equatorial; C10 on C9 axial; hydrogen bond O11-H···N2 1.94 Å", "delta_e_kcal_per_mol": 0.00}
{"conformer": "2", "shape": "C1-N2-C4-C5 -50°; C8-C9-C10-O11 -93°; C9-C10-O11-H30 -64°; N2 on C4 equatorial; C10 on C9 axial; hydrogen bond O11-H···N2 2.15 Å", "delta_e_kcal_per_mol": 3.05}
{"conformer": "3", "shape": "C1-N2-C4-C5 -176°; C8-C9-C10-O11 56°; C9-C10-O11-H30 68°; N2 on C4 equatorial; C10 on C9 axial", "delta_e_kcal_per_mol": 3.64}
{"conformer": "4", "shape": "C1-N2-C4-C5 -169°; C8-C9-C10-O11 -61°; C9-C10-O11-H30 -169°; N2 on C4 equatorial; C10 on C9 axial", "delta_e_kcal_per_mol": 5.16}
{"conformer": "5", "shape": "C1-N2-C4-C5 33°; C8-C9-C10-O11 55°; C9-C10-O11-H30 172°; N2 on C4 equatorial; C10 on C9 axial", "delta_e_kcal_per_mol": 5.85}

CN(C)[C@@H]1CCCC[C@H]1CO:

{"conformer": "1", "shape": "C1-N2-C4-C5 -70°; C8-C9-C10-O11 -58°; C9-C10-O11-H30 -173°; N2 on C4 equatorial; C10 on C9 equatorial", "delta_e_kcal_per_mol": 0.00}
{"conformer": "2", "shape": "C1-N2-C4-C5 -72°; C8-C9-C10-O11 -175°; C9-C10-O11-H30 -37°; hydrogen bond O11-H···N2 1.93 Å", "delta_e_kcal_per_mol": 1.53}
{"conformer": "3", "shape": "C1-N2-C4-C5 80°; C8-C9-C10-O11 -56°; C9-C10-O11-H30 -175°; N2 on C4 equatorial; C10 on C9 equatorial", "delta_e_kcal_per_mol": 2.59}
{"conformer": "4", "shape": "C1-N2-C4-C5 -69°; C8-C9-C10-O11 -170°; C9-C10-O11-H30 -55°; hydrogen bond O11-H···N2 1.97 Å", "delta_e_kcal_per_mol": 2.68}
{"conformer": "5", "shape": "C1-N2-C4-C5 -178°; C8-C9-C10-O11 -176°; C9-C10-O11-H30 60°; N2 on C4 axial; C10 on C9 axial", "delta_e_kcal_per_mol": 2.77}

CC(=O)O/C(CBr)=N\O:

{"conformer": "1", "shape": "C1-C2-O4-C5 177°; C2-O4-C5-C6 -67°; O4-C5-C6-Br7 -60°; C5-N8-O9-H15 -180°", "delta_e_kcal_per_mol": 0.00}
{"conformer": "2", "shape": "C1-C2-O4-C5 -172°; C2-O4-C5-C6 56°; O4-C5-C6-Br7 55°; C5-N8-O9-H15 180°", "delta_e_kcal_per_mol": 0.00}
{"conformer": "3", "shape": "C1-C2-O4-C5 167°; C2-O4-C5-C6 -48°; O4-C5-C6-Br7 -51°; C5-N8-O9-H15 2°", "delta_e_kcal_per_mol": 2.05}
{"conformer": "4", "shape": "C1-C2-O4-C5 -20°; C2-O4-C5-C6 127°; O4-C5-C6-Br7 -71°; C5-N8-O9-H15 -176°", "delta_e_kcal_per_mol": 3.13}